**Vibrations, computed (gas phase, harmonic)**

**C=CCC[C@@H](O)[C@H](O)c1cccs1, C10H14O2S**

Frequencies (harmonic, cm-1): 27, 32, 65, 85, 114, 142, 168, 204, 252, 317, 346, 356, 404, 426, 450, 460, 491, 541, 548, 612, 654, 661, 712, 716, 774, 829, 844, 875, 896, 915, 942, 949, 1007, 1023, 1033, 1060, 1076, 1095, 1102, 1117, 1157, 1192, 1224, 1245, 1257, 1267, 1301, 1323, 1329, 1359, 1365, 1384, 1400, 1430, 1440, 1460, 1480, 1490, 1492, 1587, 1688, 2988, 3002, 3029, 3035, 3074, 3092, 3138, 3146, 3206, 3223, 3235, 3253, 3781, 3794
Zero-point energy: 587.3 kJ/mol
Entropy at 298.15 K (vibrations below 60 cm^-1 counted as 60): 484.4 J/(mol K)
Rotational constants (GHz): 1.304, 0.382, 0.347

**O=[N+]([O-])CC[N+](=O)[O-], C2H4N2O4**

Frequencies (harmonic, cm-1): 25, 55, 93, 277, 331, 413, 565, 570, 608, 670, 679, 886, 891, 991, 1017, 1119, 1251, 1291, 1364, 1394, 1401, 1422, 1462, 1462, 1629, 1632, 3105, 3111, 3180, 3190
Zero-point energy: 215.8 kJ/mol
Entropy at 298.15 K (vibrations below 60 cm^-1 counted as 60): 360.1 J/(mol K)
Rotational constants (GHz): 4.588, 1.324, 1.314

**CCOc1cc(N(C)C(C)=O)ccc1C(F)(F)F, C12H14F3NO2**

Frequencies (harmonic, cm-1): 28, 48, 51, 64, 79, 93, 101, 110, 133, 142, 169, 216, 222, 240, 257, 294, 316, 339, 349, 411, 426, 469, 473, 488, 522, 585, 594, 606, 622, 645, 680, 712, 764, 781, 836, 843, 865, 878, 937, 975, 989, 1017, 1059, 1064, 1088, 1122, 1143, 1154, 1157, 1165, 1187, 1190, 1197, 1278, 1290, 1313, 1331, 1339, 1352, 1391, 1405, 1415, 1434, 1452, 1472, 1484, 1494, 1494, 1500, 1510, 1525, 1529, 1557, 1633, 1663, 1731, 3018, 3043, 3056, 3059, 3064, 3125, 3136, 3138, 3145, 3167, 3168, 3207, 3225, 3236
Zero-point energy: 653.6 kJ/mol
Entropy at 298.15 K (vibrations below 60 cm^-1 counted as 60): 580.1 J/(mol K)
Rotational constants (GHz): 0.642, 0.250, 0.198